Computed isomers (isolated molecules, 298.15 K, machine-learned potential, ±1.4 kJ/mol)

C7H9FO

isomer,enthalpy above the lowest of these (kJ/mol)
CC(=O)[C@H]1CCC=C1F,0
CC(C)c1ccc(F)o1,11
C=CCCC(=O)/C=C/F,77
C=CCC(=O)/C=C/CF,80
C=CC/C=C/C(=O)CF,87
CC(=O)CC=C=CCF,121
C#CCCC(=O)CCF,127
CC#C/C=C(\O)CCF,128

C11H13NO2

isomer,enthalpy above the lowest of these (kJ/mol)
C=C(CO/C=C\c1ccncc1)OC,0
C=C(CO/C=C/c1ccncc1)OC,3